**Computed conformers (gas phase, atoms numbered as in the SMILES, hydrogens last, ±0.4 kJ/mol)**

**C[Si](C)(C)N1CC[C@H]2N[C@H](/N=C/C3CCC3)CC[C@H]2C1**

conformer,shape,relative energy (kJ/mol)
1,C1-Si2-N5-C6 -34°; N9-C10-N11-C12 125°; N11-C12-C13-C14 -3°; Si2 on N5 equatorial; N9 on C8 equatorial; C18 on C19 axial; C7 on C8 axial; N11 on C10 equatorial; C20 on C19 equatorial,0.00
2,C1-Si2-N5-C6 -40°; N9-C10-N11-C12 116°; N11-C12-C13-C14 -135°; Si2 on N5 equatorial; N9 on C8 equatorial; C18 on C19 axial; C7 on C8 axial; N11 on C10 equatorial; C20 on C19 equatorial,2.54
3,C1-Si2-N5-C6 -55°; N9-C10-N11-C12 113°; N11-C12-C13-C14 -138°; Si2 on N5 equatorial; N9 on C8 equatorial; C18 on C19 axial; C7 on C8 axial; N11 on C10 equatorial; C20 on C19 equatorial,3.01
4,C1-Si2-N5-C6 -51°; N9-C10-N11-C12 8°; N11-C12-C13-C14 -6°; Si2 on N5 equatorial; N9 on C8 equatorial; C18 on C19 axial; C7 on C8 axial; N11 on C10 equatorial; C20 on C19 equatorial,4.00
5,C1-Si2-N5-C6 91°; N9-C10-N11-C12 122°; N11-C12-C13-C14 -109°,20.26

**C[Si](C)(C)N1CC[C@H]2N[C@H](/N=C\C3CCC3)CC[C@@H]2C1**

conformer,shape,relative energy (kJ/mol)
1,C1-Si2-N5-C6 66°; N9-C10-N11-C12 137°; N11-C12-C13-C14 180°; Si2 on N5 equatorial; N9 on C8 equatorial; C18 on C19 equatorial; C7 on C8 equatorial; N11 on C10 axial; C20 on C19 equatorial,0.00
2,C1-Si2-N5-C6 -161°; N9-C10-N11-C12 148°; N11-C12-C13-C14 -96°; Si2 on N5 equatorial; N9 on C8 equatorial; C18 on C19 equatorial; C7 on C8 equatorial; N11 on C10 axial; C20 on C19 equatorial,0.05
3,C1-Si2-N5-C6 -44°; N9-C10-N11-C12 145°; N11-C12-C13-C14 -90°; Si2 on N5 equatorial; N9 on C8 equatorial; C18 on C19 equatorial; C7 on C8 equatorial; N11 on C10 axial; C20 on C19 equatorial,0.11
4,C1-Si2-N5-C6 -163°; N9-C10-N11-C12 142°; N11-C12-C13-C14 178°; Si2 on N5 equatorial; N9 on C8 equatorial; C18 on C19 equatorial; C7 on C8 equatorial; N11 on C10 axial; C20 on C19 equatorial,3.61
5,C1-Si2-N5-C6 -176°; N9-C10-N11-C12 124°; N11-C12-C13-C14 77°; Si2 on N5 equatorial; N9 on C8 equatorial; C18 on C19 equatorial; C7 on C8 equatorial; N11 on C10 axial; C20 on C19 equatorial,5.14

**C[Si](C)(C)N1CC[C@H]2N[C@@H](/N=C/C3CCC3)CC[C@H]2C1**

conformer,shape,relative energy (kJ/mol)
1,C1-Si2-N5-C6 61°; N9-C10-N11-C12 -128°; N11-C12-C13-C14 3°; Si2 on N5 axial; N9 on C8 axial; C18 on C19 equatorial; C7 on C8 equatorial; N11 on C10 equatorial; C20 on C19 axial,0.00
2,C1-Si2-N5-C6 -172°; N9-C10-N11-C12 -126°; N11-C12-C13-C14 3°; Si2 on N5 axial; N9 on C8 axial; C18 on C19 equatorial; C7 on C8 equatorial; N11 on C10 equatorial; C20 on C19 axial,0.18
3,C1-Si2-N5-C6 70°; N9-C10-N11-C12 -124°; N11-C12-C13-C14 5°; Si2 on N5 axial; N9 on C8 axial; C18 on C19 equatorial; C7 on C8 equatorial; N11 on C10 equatorial; C20 on C19 axial,0.27
4,C1-Si2-N5-C6 -55°; N9-C10-N11-C12 -122°; N11-C12-C13-C14 -102°; Si2 on N5 axial; N9 on C8 axial; C18 on C19 equatorial; C7 on C8 equatorial; N11 on C10 equatorial; C20 on C19 axial,0.41

**C[Si](C)(C)N1CC[C@H]2NC[C@H]3CCN[C@]321**

conformer,shape,relative energy (kJ/mol)
1,C1-Si2-N5-C6 155°,0.00
2,C1-Si2-N5-C6 -91°,0.83
3,C1-Si2-N5-C6 -65°,10.73

**C[Si](C)(C)N1CC[C@H]2NC[C@H]3CCN[C@@]321**

conformer,shape,relative energy (kJ/mol)
1,C1-Si2-N5-C6 147°,0.00
2,C1-Si2-N5-C6 31°,0.41
3,C1-Si2-N5-C6 69°,6.04
4,C1-Si2-N5-C6 -13°,6.30
5,C1-Si2-N5-C6 -163°,8.67

**C[Si](C)(C)N1CC[C@H]2NC[C@@H]3CCN[C@]321**

conformer,shape,relative energy (kJ/mol)
1,C1-Si2-N5-C6 -121°,0.00
2,C1-Si2-N5-C6 60°,5.32
3,C1-Si2-N5-C6 121°,9.17
4,C1-Si2-N5-C6 -64°,19.61